Distorted molecules, calculated positions (bohr), displacements from the relaxed shape (bohr), forces (hartree/bohr, ±0.00018) and work on the way back, half of force times distance (hartree). Atoms in the order of the SMILES, hydrogens last

C[Si](C)(C)[C@@H](O)/C=C\CF

{"atoms": ["C", "Si", "C", "C", "C", "O", "C", "C", "C", "F", "H", "H", "H", "H", "H", "H", "H", "H", "H", "H", "H", "H", "H", "H", "H"],
 "positions": [[-4.552, -0.833, -1.047], [-1.645, 1.15, -1.054], [-2.396, 4.564, -1.276], [0.447, 0.071, -3.599], [0.141, 0.601, 2.03], [-1.501, 1.604, 3.962], [0.685, -2.083, 2.465], [2.778, -3.271, 1.977], [5.158, -2.164, 0.959], [7.226, -3.043, 2.226], [-4.105, -2.847, -0.904], [-5.669, -0.544, -2.73], [-5.763, -0.321, 0.566], [-0.64, 5.769, -1.285], [-3.571, 5.224, 0.401], [-3.403, 4.944, -3.062], [2.237, 1.182, -3.608], [1.014, -1.875, -3.526], [-0.413, 0.432, -5.509], [1.877, 1.719, 1.908], [-0.67, 1.37, 5.567], [-0.866, -3.167, 3.216], [3.051, -5.29, 2.361], [5.464, -2.847, -1.068], [5.22, -0.138, 0.997]],
 "displacements": [[0.018, -0.003, -0.022], [-0.007, 0.03, -0.006], [0.011, 0.019, 0.033], [-0.078, -0.044, 0.05], [0.025, -0.015, -0.019], [-0.02, -0.013, -0.038], [0.002, 0.026, -0.037], [-0.059, 0.063, -0.024], [0.002, 0.028, 0.063], [-0.033, -0.032, -0.023], [0.027, -0.006, 0.018], [0.01, -0.032, 0.003], [-0.019, 0.025, -0.032], [0.056, 0.075, 0.035], [-0.011, 0.082, 0.111], [0.046, -0.002, -0.019], [-0.06, 0.007, 0.001], [0.038, 0.018, -0.017], [-0.066, -0.005, -0.019], [0.005, 0.005, -0.038], [-0.029, -0.024, -0.025], [0.026, 0.012, -0.045], [0.099, 0.054, -0.01], [0.03, -0.057, -0.009], [0.089, -0.002, 0.035]],
 "forces": [[-0.0034, 0.0011, 0.0136], [-0.0041, -0.0068, 0.0109], [0.0014, 0.023, 0.0112], [0.0143, 0.0238, -0.0313], [-0.0117, 0.0142, -0.004], [0.0062, -0.0014, 0.0037], [-0.0291, 0.0078, 0.0096], [0.0515, -0.0302, -0.0023], [-0.0039, -0.0139, -0.0426], [0.0106, -0.0063, 0.0155], [-0.0001, 0.0029, -0.0003], [-0.0027, 0.0006, -0.0074], [0.0042, -0.0027, -0.0039], [-0.0161, -0.0128, -0.0001], [0.0129, -0.0097, -0.023], [0.0012, 0.001, 0.0085], [-0.0102, -0.0052, 0.0008], [-0.0016, -0.0118, 0.0027], [0.006, -0.0047, 0.0171], [0.0015, 0.0004, 0.0017], [-0.0025, 0.0009, -0.0029], [-0.0058, -0.0012, 0.0014], [-0.009, 0.007, -0.0007], [-0.0079, 0.0129, 0.0221], [-0.0015, 0.011, -0.0005]],
 "work": [[0.0002], [0.0001], [-0.0004], [0.0019], [0.0002], [0.0001], [0.0001], [0.0024], [0.0015], [0.0003], [0.0], [0.0], [0.0], [0.0009], [0.0017], [0.0001], [-0.0003], [0.0002], [0.0003], [0.0], [-0.0001], [0.0001], [0.0003], [0.0006], [0.0001]]}

Sum of the work: 0.0104 hartree. Energy above the relaxed shape: 0.0105 hartree

C=C/C(C)=C/C(F)(F)F

{"atoms": ["C", "C", "C", "C", "C", "C", "F", "F", "F", "H", "H", "H", "H", "H", "H", "H"],
 "positions": [[-1.193, -2.686, -4.052], [0.299, -0.947, -2.987], [0.086, -0.081, -0.367], [-1.94, -1.213, 1.256], [1.719, 1.687, 0.429], [1.763, 2.785, 3.027], [3.996, 4.824, 3.274], [-0.395, 3.973, 3.635], [2.151, 1.042, 4.831], [-2.698, -3.6, -3.021], [-0.929, -3.23, -6.002], [1.783, -0.083, -4.1], [-1.691, -3.255, 1.367], [-3.788, -0.863, 0.418], [-1.936, -0.456, 3.158], [3.143, 2.438, -0.828]],
 "displacements": [[0.0, 0.0, 0.0], [0.0, 0.0, 0.0], [0.0, 0.0, 0.0], [0.0, 0.0, 0.0], [0.0, 0.0, 0.0], [0.0, 0.0, 0.0], [0.371, 0.34, 0.042], [0.0, 0.0, 0.0], [0.0, 0.0, 0.0], [0.0, 0.0, 0.0], [0.0, 0.0, 0.0], [0.0, 0.0, 0.0], [0.0, 0.0, 0.0], [0.0, 0.0, 0.0], [0.0, 0.0, 0.0], [0.0, 0.0, 0.0]],
 "forces": [[0.0002, 0.0001, -0.0003], [0.0004, 0.0006, 0.0001], [-0.0022, -0.0006, 0.0029], [0.0, -0.0007, -0.0003], [0.0136, 0.0119, 0.0003], [0.0273, 0.0302, 0.0168], [-0.0686, -0.0626, -0.0075], [0.0231, 0.0008, -0.0027], [0.0067, 0.0199, -0.0105], [-0.0002, -0.0001, 0.0001], [0.0, 0.0001, 0.0006], [0.0002, 0.0001, 0.0], [0.0, 0.0003, 0.0001], [-0.0002, 0.0001, 0.0], [-0.0002, 0.0, 0.0003], [-0.0003, -0.0002, 0.0001]],
 "work": [[0.0], [0.0], [0.0], [0.0], [0.0], [0.0], [0.0235], [0.0], [0.0], [0.0], [0.0], [0.0], [0.0], [0.0], [0.0], [0.0]]}

Sum of the work: 0.0235 hartree. Energy above the relaxed shape: 0.0308 hartree

CS/C=C\C(=O)CSC

{"atoms": ["C", "S", "C", "C", "C", "O", "C", "S", "C", "H", "H", "H", "H", "H", "H", "H", "H", "H", "H"],
 "positions": [[3.395, 3.591, 5.519], [3.048, 1.325, 3.006], [-0.109, 1.114, 2.995], [-1.55, -0.256, 1.505], [-0.426, -2.024, -0.438], [1.866, -2.138, -0.694], [-2.223, -3.591, -2.055], [-3.676, -1.538, -4.378], [-0.894, -0.574, -6.081], [2.779, 2.774, 7.33], [5.532, 3.934, 5.65], [2.59, 5.456, 4.996], [-1.067, 2.323, 4.336], [-3.599, -0.258, 1.649], [-3.719, -4.348, -0.875], [-1.04, -5.055, -2.934], [0.43, 0.357, -4.844], [-1.535, 0.789, -7.578], [0.092, -2.184, -6.906]],
 "displacements": [[-0.119, -0.015, 0.017], [-0.097, -0.018, 0.036], [0.004, -0.027, -0.005], [-0.006, 0.063, 0.027], [-0.007, -0.043, -0.022], [0.0, -0.064, 0.044], [-0.04, -0.069, -0.01], [0.0, -0.043, -0.021], [0.018, -0.022, 0.025], [0.01, -0.094, 0.062], [-0.001, 0.013, -0.06], [-0.017, 0.067, -0.037], [-0.034, 0.0, -0.059], [-0.022, -0.001, -0.016], [-0.007, -0.018, 0.056], [0.084, -0.04, 0.046], [0.005, -0.09, 0.063], [0.028, 0.088, 0.02], [0.09, 0.009, 0.035]],
 "forces": [[0.0359, 0.0126, 0.0019], [0.0289, 0.001, -0.0015], [-0.0144, 0.0206, 0.0189], [-0.0166, -0.0437, -0.0429], [-0.0069, 0.0158, 0.0195], [-0.0051, -0.0024, -0.0037], [0.0195, 0.0081, 0.0023], [-0.0009, -0.0035, 0.0001], [-0.0044, 0.0096, -0.0145], [-0.0017, 0.01, -0.0081], [-0.0302, -0.0068, -0.0002], [-0.0016, -0.015, 0.0086], [0.0009, 0.0012, 0.0034], [0.0042, 0.0041, 0.0022], [-0.0024, -0.0036, -0.0022], [-0.01, 0.0012, 0.0005], [0.0026, 0.006, 0.0043], [0.007, -0.0158, 0.0144], [-0.0048, 0.0004, -0.0031]],
 "work": [[0.0022], [0.0014], [0.0004], [0.0019], [0.0005], [0.0], [0.0007], [-0.0001], [0.0003], [0.0007], [0.0], [0.0006], [0.0001], [0.0001], [0.0], [0.0004], [0.0001], [0.0005], [0.0003]]}

Sum of the work: 0.0103 hartree. Energy above the relaxed shape: 0.0103 hartree

FC(F)[C@@H]1C[C@H]2CCC[C@@H]1C2

{"atoms": ["F", "C", "F", "C", "C", "C", "C", "C", "C", "C", "C", "H", "H", "H", "H", "H", "H", "H", "H", "H", "H", "H", "H", "H", "H"],
 "positions": [[-0.494, -3.581, -5.482], [1.165, -3.212, -3.489], [2.174, -5.463, -2.655], [-0.103, -1.927, -1.462], [-1.299, 0.776, -2.35], [-0.066, 2.841, -0.637], [-1.553, 3.065, 1.845], [-2.007, 0.495, 3.073], [0.296, -0.899, 3.22], [1.814, -1.096, 0.648], [2.431, 1.552, -0.084], [2.69, -2.264, -4.447], [-1.62, -3.074, -0.817], [-0.717, 0.862, -4.173], [-3.418, 0.858, -2.303], [0.068, 4.67, -1.547], [-3.403, 3.935, 1.282], [-0.572, 4.287, 3.051], [-3.439, -0.449, 2.123], [-2.794, 0.908, 5.072], [1.638, -0.241, 4.644], [-0.183, -2.935, 3.708], [3.382, -2.327, 0.858], [3.727, 1.536, -1.777], [3.306, 2.436, 1.476]],
 "displacements": [[0.059, 0.19, -0.051], [0.056, 0.021, 0.051], [0.141, 0.027, 0.061], [0.102, -0.068, -0.032], [0.01, 0.085, 0.013], [0.054, 0.121, 0.017], [0.065, -0.012, 0.05], [0.079, -0.06, -0.054], [-0.006, 0.171, -0.032], [0.157, 0.049, -0.049], [-0.013, 0.009, -0.056], [0.011, -0.082, -0.077], [0.053, 0.062, -0.073], [0.048, -0.154, 0.152], [-0.052, 0.15, -0.002], [0.015, 0.146, 0.087], [0.016, -0.063, -0.115], [-0.017, -0.054, 0.014], [0.112, 0.031, 0.018], [0.037, 0.032, 0.05], [0.035, 0.062, -0.017], [0.0, 0.047, -0.144], [0.137, 0.128, 0.072], [0.057, 0.0, -0.087], [-0.129, -0.082, -0.016]],
 "forces": [[0.0003, -0.0161, 0.0102], [0.0153, -0.0141, -0.0407], [-0.0139, 0.0033, -0.0086], [-0.0107, 0.0589, 0.0319], [-0.0179, -0.0193, 0.0546], [-0.0097, -0.0362, -0.0034], [-0.0353, -0.0052, -0.0408], [-0.0256, 0.0708, 0.0485], [0.0541, -0.0823, -0.0058], [-0.0602, 0.0052, 0.0104], [0.0254, 0.0091, -0.0293], [0.0107, 0.0102, 0.0068], [-0.0088, -0.0154, 0.0101], [0.0137, 0.0164, -0.0592], [0.02, -0.0063, 0.0002], [0.0028, 0.001, -0.0031], [0.0133, -0.0038, 0.0124], [0.013, 0.0202, 0.0215], [-0.0259, -0.0205, -0.0198], [0.0108, -0.0101, -0.0295], [-0.0037, 0.0033, 0.0011], [0.0083, 0.0208, 0.0013], [0.014, -0.0108, 0.0011], [-0.0106, 0.0062, 0.016], [0.0204, 0.0147, 0.0141]],
 "work": [[0.0018], [0.0008], [0.0012], [0.0031], [0.0006], [0.0025], [0.0021], [0.0044], [0.0071], [0.0049], [-0.0007], [0.0006], [0.0011], [0.0054], [0.001], [0.0], [0.0005], [0.0005], [0.0019], [0.0007], [0.0], [-0.0004], [-0.0003], [0.001], [0.002]]}

Sum of the work: 0.0418 hartree. Energy above the relaxed shape: 0.0415 hartree